Computed geometry (isolated molecules, Å, at the energy minimum)

34
C14H18O2
C 0.390 -2.955 -0.115
C -1.273 3.070 3.331
O 0.999 1.314 -2.213
H -0.870 -1.980 -1.559
C 0.646 -3.085 -2.590
H 0.037 -2.394 0.750
H 2.442 1.331 -0.733
C -1.558 3.464 2.030
C 0.963 -0.887 -1.403
H 0.073 -4.011 -2.603
H -0.619 1.456 4.588
H 1.449 -3.173 0.037
H 0.965 2.264 -0.397
H -1.216 -0.662 0.332
C -0.963 1.263 1.212
C 0.193 -2.204 -1.429
O 0.368 -0.226 -3.701
C -0.836 1.772 3.577
H -1.629 2.874 -0.034
C 1.354 1.341 -0.818
C 0.732 0.038 -2.591
H -1.395 3.766 4.149
H 2.036 -1.122 -1.424
H -0.143 -3.905 -0.138
C -1.402 2.564 0.978
H -1.263 0.662 -0.816
C 0.731 0.079 -0.233
H 0.522 -2.582 -3.544
C -0.757 0.294 0.079
H 1.257 -0.233 0.669
H -0.348 -0.133 2.724
C -0.683 0.878 2.525
H -1.902 4.469 1.830
H 1.699 -3.348 -2.469

Structure: CC(C)[C@H]1C(=O)OC[C@H]1Cc1ccccc1

34
C14H18O2
C -1.604 1.213 1.593
H 2.831 1.662 -0.022
C -1.824 0.506 0.409
H -2.397 0.679 -1.650
C 1.861 1.168 -0.066
C -2.130 3.290 0.494
C -0.090 -1.320 0.363
C 2.967 -1.087 0.012
H -2.052 -1.408 -0.525
C -1.586 -0.978 0.366
H 3.952 -0.623 0.047
H -0.019 -0.134 -1.459
H -1.312 0.674 2.487
C -1.754 2.593 1.638
H 1.168 1.815 -0.603
H -0.728 -3.400 0.666
C 0.712 -2.094 -1.762
H -1.581 3.123 2.564
C 1.989 -0.192 -0.740
H 2.373 -0.044 -1.753
H -2.247 4.364 0.526
H 1.493 1.069 0.957
O 0.378 -3.190 -1.038
H 3.075 -2.062 -0.465
H -2.052 -1.452 1.232
H 2.644 -1.243 1.044
H 0.367 -0.890 1.255
H -2.661 3.131 -1.579
C 0.607 -0.842 -0.912
O 1.044 -2.168 -2.910
C 0.139 -2.835 0.332
C -2.211 1.214 -0.727
C -2.362 2.597 -0.688
H 1.009 -3.134 0.916

Structure: CC(C)[C@H]1C(=O)OC[C@@H]1Cc1ccccc1

21
C7H11FO2
H 1.473 0.279 1.871
C -0.099 0.125 -0.440
H -0.802 -0.596 1.436
H 0.554 -0.228 -1.249
H 1.413 -1.442 2.243
C -0.205 -2.285 0.257
O -1.615 1.540 -1.552
C 0.278 1.569 -0.168
C 1.337 -0.711 1.438
F -0.262 1.969 1.049
C -1.485 0.280 -1.057
H -0.735 3.305 -0.986
C -0.008 -0.850 0.732
H 2.157 -0.902 0.742
C -0.435 2.304 -1.283
H -1.153 -2.409 -0.259
H -0.177 -2.968 1.105
H 0.601 -2.569 -0.424
H 0.180 2.347 -2.182
H 1.347 1.764 -0.134
O -2.365 -0.523 -1.138

Structure: CC(C)[C@H]1C(=O)OC[C@H]1F